## Computed conformers (isolated molecules, atoms numbered as in the SMILES, hydrogens last, machine-learned potential, ±0.004 eV)

### CC(=O)N[C@@H]1C[C@@H]2CCCC[C@@H]2[C@@H](NC(=O)n2cncn2)C1

conformer,shape,ΔE (eV)
1,C1-C2-N4-C5 179°; C2-N4-C5-C6 -159°; C12-C13-N14-C15 -75°; C13-N14-C15-O16 3°; N14-C15-N17-C18 179°; N4 on C5 equatorial; C8 on C7 equatorial; C11 on C12 axial; N14 on C13 axial; C6 on C7 axial; C13 on C12 equatorial,0.000
2,C1-C2-N4-C5 12°; C2-N4-C5-C6 -153°; C12-C13-N14-C15 -162°; C13-N14-C15-O16 2°; N14-C15-N17-C18 -178°; N4 on C5 equatorial; C8 on C7 equatorial; C11 on C12 axial; N14 on C13 axial; C6 on C7 axial; C13 on C12 equatorial,0.126
3,C1-C2-N4-C5 -177°; C2-N4-C5-C6 -81°; C12-C13-N14-C15 -160°; C13-N14-C15-O16 0°; N14-C15-N17-C18 -180°,0.274
4,C1-C2-N4-C5 179°; C2-N4-C5-C6 -158°; C12-C13-N14-C15 -59°; C13-N14-C15-O16 165°; N14-C15-N17-C18 170°; N4 on C5 equatorial; C8 on C7 equatorial; C11 on C12 axial; N14 on C13 axial; C6 on C7 axial; C13 on C12 equatorial,0.293
5,C1-C2-N4-C5 -179°; C2-N4-C5-C6 -70°; C12-C13-N14-C15 -161°; C13-N14-C15-O16 1°; N14-C15-N17-C18 -179°,0.307

### CC(=O)N[C@@H]1C[C@@H]2CCCC[C@H]2[C@@H](NC(=O)n2cncn2)C1

conformer,shape,ΔE (eV)
1,C1-C2-N4-C5 179°; C2-N4-C5-C6 -79°; C12-C13-N14-C15 -148°; C13-N14-C15-O16 2°; N14-C15-N17-C18 -180°,0.000
2,C1-C2-N4-C5 -177°; C2-N4-C5-C6 -158°; C12-C13-N14-C15 -108°; C13-N14-C15-O16 4°; N14-C15-N17-C18 180°,0.007
3,C1-C2-N4-C5 -179°; C2-N4-C5-C6 -78°; C12-C13-N14-C15 -155°; C13-N14-C15-O16 1°; N14-C15-N17-C18 180°,0.030
4,C1-C2-N4-C5 -179°; C2-N4-C5-C6 -155°; C12-C13-N14-C15 -97°; C13-N14-C15-O16 5°; N14-C15-N17-C18 -27°; N4 on C5 equatorial; C8 on C7 equatorial; C11 on C12 equatorial; N14 on C13 axial; C6 on C7 equatorial; C13 on C12 equatorial,0.084
5,C1-C2-N4-C5 177°; C2-N4-C5-C6 56°; C12-C13-N14-C15 -154°; C13-N14-C15-O16 1°; N14-C15-N17-C18 -178°,0.122

### CC(=O)N[C@@H]1C[C@H]2CCCC[C@@H]2[C@@H](NC(=O)n2cncn2)C1

conformer,shape,ΔE (eV)
1,C1-C2-N4-C5 -176°; C2-N4-C5-C6 -159°; C12-C13-N14-C15 -158°; C13-N14-C15-O16 5°; N14-C15-N17-C18 179°,0.000
2,C1-C2-N4-C5 -174°; C2-N4-C5-C6 -75°; C12-C13-N14-C15 -150°; C13-N14-C15-O16 1°; N14-C15-N17-C18 -180°,0.019
3,C1-C2-N4-C5 179°; C2-N4-C5-C6 65°; C12-C13-N14-C15 71°; C13-N14-C15-O16 3°; N14-C15-N17-C18 -178°,0.062
4,C1-C2-N4-C5 -175°; C2-N4-C5-C6 -158°; C12-C13-N14-C15 -157°; C13-N14-C15-O16 5°; N14-C15-N17-C18 -180°,0.248
5,C1-C2-N4-C5 180°; C2-N4-C5-C6 61°; C12-C13-N14-C15 57°; C13-N14-C15-O16 2°; N14-C15-N17-C18 -180°,0.319

### CCONc1cccc(N)c1

conformer,shape,ΔE (eV)
1,C1-C2-O3-N4 -177°; C2-O3-N4-C5 116°; O3-N4-C5-C6 161°; C8-C9-N10-H21 -156°,0.000
2,C1-C2-O3-N4 -70°; C2-O3-N4-C5 127°; O3-N4-C5-C6 158°; C8-C9-N10-H21 -156°,0.001
3,C1-C2-O3-N4 71°; C2-O3-N4-C5 119°; O3-N4-C5-C6 159°; C8-C9-N10-H21 -27°,0.008
4,C1-C2-O3-N4 -177°; C2-O3-N4-C5 115°; O3-N4-C5-C6 -24°; C8-C9-N10-H21 156°,0.016
5,C1-C2-O3-N4 -71°; C2-O3-N4-C5 127°; O3-N4-C5-C6 -25°; C8-C9-N10-H21 -27°,0.019

### COC(=O)[C@@H]1CCC[C@@H](C(C)(C)C)O1

conformer,shape,ΔE (eV)
1,C1-O2-C3-O4 0°; O2-C3-C5-C6 154°; C8-C9-C10-C11 -59°; C3 on C5 axial; C10 on C9 equatorial,0.000
2,C1-O2-C3-O4 1°; O2-C3-C5-C6 -54°; C8-C9-C10-C11 -177°; C3 on C5 axial; C10 on C9 equatorial,0.002
3,C1-O2-C3-O4 0°; O2-C3-C5-C6 -67°; C8-C9-C10-C11 -173°,0.138
4,C1-O2-C3-O4 -1°; O2-C3-C5-C6 112°; C8-C9-C10-C11 -54°,0.161
5,C1-O2-C3-O4 2°; O2-C3-C5-C6 178°; C8-C9-C10-C11 67°,0.187

### C[Si](C)(C)/C=C/C=C/C(F)(F)F

conformer,shape,ΔE (eV)
1,C1-Si2-C5-C6 -180°; C5-C6-C7-C8 180°; C7-C8-C9-F10 120°,0.000
2,C1-Si2-C5-C6 -122°; C5-C6-C7-C8 3°; C7-C8-C9-F10 0°,0.088